Bond lengths and angles, computed (isolated molecules, atoms numbered as in the SMILES, hydrogens last):

CO[C@H](NN)[C@@H](N)C[C@@H]1CCCCSCC1:

bond	length (Å)
C1-O2	1.412
O2-C3	1.432
C3-N4	1.428
N4-N5	1.429
C3-C6	1.533
C6-N7	1.462
C6-C8	1.524
C8-C9	1.537
C9-C10	1.529
C10-C11	1.535
C11-C12	1.524
C12-C13	1.528
C13-S14	1.812
S14-C15	1.820
C15-C16	1.536
C16-C9	1.540

angle	value (degrees)
C1-O2-C3	113.5
O2-C3-N4	108.9
O2-C3-C6	109.7
N4-C3-C6	111.6
C3-N4-N5	109.6
C3-C6-N7	112.9
C3-C6-C8	110.7
N7-C6-C8	112.1
C6-C8-C9	117.7
C8-C9-C10	112.6
C8-C9-C16	112.3
C10-C9-C16	113.6
C9-C10-C11	113.3
C10-C11-C12	113.7

CO[C@H](NN)Sc1nccc2cc(CCO)c(CO)cc12:

bond	length (Å)
C1-O2	1.417
O2-C3	1.409
C3-N4	1.436
N4-N5	1.424
C3-S6	1.811
S6-C7	1.764
C7:N8	1.310
N8:C9	1.362
C9:C10	1.365
C10:C11	1.417
C11:C12	1.411
C12:C13	1.377
C13-C14	1.510
C14-C15	1.518
C15-O16	1.423
C13:C17	1.424
C17-C18	1.508
C18-O19	1.414
C17:C20	1.377
C20:C21	1.410
C21:C7	1.433
C21:C11	1.411

angle	value (degrees)
C1-O2-C3	112.0
O2-C3-N4	114.4
O2-C3-S6	107.5
N4-C3-S6	107.4
C3-N4-N5	114.7
C3-S6-C7	99.4
S6-C7-N8	119.0
S6-C7-C21	117.4
N8-C7-C21	123.6
C7-N8-C9	118.0
N8-C9-C10	124.0
C9-C10-C11	118.8
C10-C11-C12	123.1
C10-C11-C21	118.2